## Bonds broken and formed (calculated, isolated molecules, 298.15 K, bond dissociation enthalpies in kJ/mol, ±2 kJ/mol)

COc1ccc(CC(CN)CC(=O)O)cc1 + hydrogen bromide, Br -> NCBr + COc1ccc(CCCC(=O)O)cc1: ΔH 5.5 kJ/mol
  broken: C-C in COc1ccc(CC(CN)CC(=O)O)cc1 342.7, Br-H in hydrogen bromide, Br 364.7
  formed: C-Br in NCBr 285.1, C-H in COc1ccc(CCCC(=O)O)cc1 416.8

CP(C)C(CN)CC#N + chloromethane, CCl -> CP(C)C + N#CCC(Cl)CN: ΔH -22.2 kJ/mol
  broken: P-C in CP(C)C(CN)CC#N 299.2, C-Cl in chloromethane, CCl 349.7
  formed: P-C in CP(C)C 310.6, C-Cl in N#CCC(Cl)CN 360.5